# Geometry and vibrations of C=C(C)/C=C\C=C/C(C)(C)C, C11H18 (calculated, gas phase, Å, at the energy minimum)

Harmonic vibrations (cm^-1): 24, 48, 104, 108, 178, 205, 237, 238, 280, 288, 295, 300, 323, 381, 386, 412, 446, 471, 591, 596, 704, 734, 766, 772, 806, 832, 908, 917, 949, 949, 962, 982, 988, 1016, 1032, 1055, 1056, 1069, 1100, 1226, 1247, 1260, 1287, 1324, 1352, 1396, 1402, 1404, 1409, 1434, 1442, 1486, 1486, 1491, 1492, 1496, 1510, 1511, 1514, 1525, 1608, 1662, 1675, 3025, 3031, 3034, 3038, 3102, 3103, 3105, 3107, 3109, 3127, 3127, 3129, 3134, 3143, 3148, 3195, 3227, 3238
Zero-point energy: 163.4 kcal/mol
Entropy at 298.15 K (vibrations below 60 cm^-1 counted as 60): 465.2 J/(mol K)
Rotational constants (GHz): 2.734, 0.434, 0.409

29
C=C(C)/C=C\C=C/C(C)(C)C
C -0.4861 3.5271 -2.9607
C -0.3348 2.2805 -2.4805
C -0.1729 1.1290 -3.4309
C -0.3367 2.1048 -1.0293
C -0.1796 1.0090 -0.2511
C 0.0471 -0.3712 -0.6395
C 0.2172 -1.4234 0.1854
C 0.2230 -1.4833 1.7014
C 0.4696 -2.9369 2.1118
C -1.1307 -1.0526 2.2769
C 1.3494 -0.6266 2.2896
H -0.4902 3.7220 -4.0237
H -0.6070 4.3717 -2.2964
H -0.2233 1.4838 -4.4581
H 0.7857 0.6302 -3.2885
H -0.9575 0.3863 -3.2869
H -0.4891 3.0351 -0.4927
H -0.2272 1.2001 0.8116
H 0.0856 -0.5905 -1.6948
H 0.3732 -2.3797 -0.3043
H 1.4287 -3.2910 1.7313
H -0.3136 -3.5881 1.7215
H 0.4794 -3.0298 3.1982
H -1.1295 -1.1741 3.3615
H -1.9315 -1.6676 1.8661
H -1.3617 -0.0133 2.0528
H 1.2329 0.4278 2.0491
H 2.3160 -0.9513 1.9043
H 1.3638 -0.7279 3.3761